Calculated conformers (isolated molecules, atoms numbered as in the SMILES, hydrogens last, ±0.4 kJ/mol)

CC(C)C(O)(O)COC(F)(F)F

conformer,shape,relative energy (kJ/mol)
1,C1-C2-C4-O5 -60°; C2-C4-O5-H20 70°; C2-C4-O6-H21 171°; C2-C4-C7-O8 -166°; C4-C7-O8-C9 -177°; hydrogen bond O6-H···O8 2.16 Å,0.0
2,C1-C2-C4-O5 174°; C2-C4-O5-H20 -67°; C2-C4-O6-H21 -174°; C2-C4-C7-O8 168°; C4-C7-O8-C9 175°,2.0
3,C1-C2-C4-O5 -66°; C2-C4-O5-H20 -59°; C2-C4-O6-H21 178°; C2-C4-C7-O8 54°; C4-C7-O8-C9 -174°,3.2
4,C1-C2-C4-O5 -60°; C2-C4-O5-H20 165°; C2-C4-O6-H21 -47°; C2-C4-C7-O8 -52°; C4-C7-O8-C9 -179°,4.9
5,C1-C2-C4-O5 -64°; C2-C4-O5-H20 -74°; C2-C4-O6-H21 -168°; C2-C4-C7-O8 161°; C4-C7-O8-C9 89°; hydrogen bond O6-H···O8 2.22 Å,8.5

CC(C)CC(O)(O)C(F)(F)F

conformer,shape,relative energy (kJ/mol)
1,C1-C2-C4-C5 180°; C2-C4-C5-O6 44°; C4-C5-O6-H21 -177°; C4-C5-O7-H22 46°; C4-C5-C8-F9 -60°,0.0
2,C1-C2-C4-C5 -64°; C2-C4-C5-O6 78°; C4-C5-O6-H21 -179°; C4-C5-O7-H22 53°; C4-C5-C8-F9 -174°,0.4
3,C1-C2-C4-C5 -175°; C2-C4-C5-O6 -66°; C4-C5-O6-H21 -50°; C4-C5-O7-H22 176°; C4-C5-C8-F9 -73°,1.6
4,C1-C2-C4-C5 -61°; C2-C4-C5-O6 -171°; C4-C5-O6-H21 -47°; C4-C5-O7-H22 171°; C4-C5-C8-F9 -54°,4.0
5,C1-C2-C4-C5 -175°; C2-C4-C5-O6 -68°; C4-C5-O6-H21 178°; C4-C5-O7-H22 -176°; C4-C5-C8-F9 172°,7.7

CC(C)CC(O)(O)CCO

conformer,shape,relative energy (kJ/mol)
1,C1-C2-C4-C5 -141°; C2-C4-C5-O6 -177°; C4-C5-O6-H20 -65°; C4-C5-O7-H21 -164°; C4-C5-C8-C9 -173°; hydrogen bond O7-H···O10 1.90 Å,0.0
2,C1-C2-C4-C5 62°; C2-C4-C5-O6 167°; C4-C5-O6-H20 68°; C4-C5-O7-H21 168°; C4-C5-C8-C9 175°; hydrogen bond O7-H···O10 1.95 Å,0.1
3,C1-C2-C4-C5 -91°; C2-C4-C5-O6 60°; C4-C5-O6-H20 -73°; C4-C5-O7-H21 -162°; C4-C5-C8-C9 -175°; hydrogen bond O7-H···O10 1.90 Å,0.6
4,C1-C2-C4-C5 175°; C2-C4-C5-O6 74°; C4-C5-O6-H20 179°; C4-C5-O7-H21 -56°; C4-C5-C8-C9 -60°; hydrogen bond O10-H···O7 1.99 Å,1.5
5,C1-C2-C4-C5 60°; C2-C4-C5-O6 159°; C4-C5-O6-H20 -64°; C4-C5-O7-H21 -166°; C4-C5-C8-C9 -172°; hydrogen bond O7-H···O10 1.91 Å,2.9

CC(C)CC(O)(O)CCl

conformer,shape,relative energy (kJ/mol)
1,C1-C2-C4-C5 171°; C2-C4-C5-O6 74°; C4-C5-O6-H19 169°; C4-C5-O7-H20 69°; C4-C5-C8-Cl9 -170°,0.0
2,C1-C2-C4-C5 63°; C2-C4-C5-O6 -70°; C4-C5-O6-H19 -65°; C4-C5-O7-H20 -174°; C4-C5-C8-Cl9 169°,0.4
3,C1-C2-C4-C5 95°; C2-C4-C5-O6 -179°; C4-C5-O6-H19 173°; C4-C5-O7-H20 -173°; C4-C5-C8-Cl9 -178°,2.9
4,C1-C2-C4-C5 64°; C2-C4-C5-O6 -72°; C4-C5-O6-H19 -165°; C4-C5-O7-H20 45°; C4-C5-C8-Cl9 55°,4.1
5,C1-C2-C4-C5 172°; C2-C4-C5-O6 76°; C4-C5-O6-H19 -170°; C4-C5-O7-H20 46°; C4-C5-C8-Cl9 62°,7.4

CC(C)CC(O)(O)CF

conformer,shape,relative energy (kJ/mol)
1,C1-C2-C4-C5 173°; C2-C4-C5-O6 71°; C4-C5-O6-H19 65°; C4-C5-O7-H20 173°; C4-C5-C8-F9 -165°,0.0
2,C1-C2-C4-C5 65°; C2-C4-C5-O6 -76°; C4-C5-O6-H19 -166°; C4-C5-O7-H20 170°; C4-C5-C8-F9 177°,0.8
3,C1-C2-C4-C5 174°; C2-C4-C5-O6 -168°; C4-C5-O6-H19 -45°; C4-C5-O7-H20 163°; C4-C5-C8-F9 -52°,3.2
4,C1-C2-C4-C5 146°; C2-C4-C5-O6 -63°; C4-C5-O6-H19 173°; C4-C5-O7-H20 -171°; C4-C5-C8-F9 177°,4.2
5,C1-C2-C4-C5 62°; C2-C4-C5-O6 172°; C4-C5-O6-H19 -74°; C4-C5-O7-H20 -154°; C4-C5-C8-F9 61°,5.4

CC(C)CC(O)(O)Cc1ccccc1

conformer,shape,relative energy (kJ/mol)
1,C1-C2-C4-C5 -173°; C2-C4-C5-O6 -74°; C4-C5-O6-H24 -171°; C4-C5-O7-H25 -65°; C4-C5-C8-C9 170°,0.0
2,C1-C2-C4-C5 -176°; C2-C4-C5-O6 -72°; C4-C5-O6-H24 176°; C4-C5-O7-H25 64°; C4-C5-C8-C9 -176°,0.0
3,C1-C2-C4-C5 -143°; C2-C4-C5-O6 60°; C4-C5-O6-H24 65°; C4-C5-O7-H25 175°; C4-C5-C8-C9 -170°,1.9
4,C1-C2-C4-C5 -84°; C2-C4-C5-O6 -180°; C4-C5-O6-H24 -51°; C4-C5-O7-H25 176°; C4-C5-C8-C9 -49°,2.3